# Electron affinities of radicals, computed (gas phase, 298.15 K, machine-learned potential, ±2 kJ/mol)

radical	anion	electron affinity (kJ/mol)
[C]#CCNS(=O)(=O)c1cccc(CN)c1	[C-]#CCNS(=O)(=O)c1cccc(CN)c1	385
C#CC[N]S(=O)(=O)c1cccc(CN)c1	C#CC[N-]S(=O)(=O)c1cccc(CN)c1	329
C#CCNS(=O)(=O)c1cccc(C[NH])c1	C#CCNS(=O)(=O)c1cccc(C[NH-])c1	147
[C]#CC1C=CNC=C1	[C-]#CC1C=CNC=C1	273
C#CC1C=C[N]C=C1	C#CC1C=C[N-]C=C1	157
[O]C(=O)c1cc(C=O)on1	O=Cc1cc(C(=O)[O-])no1	407